One bond to hydrogen stretched or pressed: calculated positions (bohr) and forces (hartree/bohr, ±0.00018); atoms in the order of the SMILES, hydrogens last

molecule	bond	relaxed length (bohr)	length (bohr)	force on H, away from its neighbour (hartree/bohr)	energy above the relaxed shape (hartree)
C[S@](=O)[C@@H](O)[C@H](O)CC(C)(C)C	C8–H21	2.065	1.900	0.0713	0.0054
CCCC1CC1	C1–H9	2.061	1.895	0.0727	0.0055
O=C(O)C[C@@H]1CC[C@H](C(F)F)CC1	O3–H14	1.825	2.008	-0.0673	0.0069
C=CC/C(=N/O)C(N)=O	C2–H12	2.047	2.455	-0.0809	0.0202

# C[S@](=O)[C@@H](O)[C@H](O)CC(C)(C)C

atom x y z Fx Fy Fz
C1 -6.670 2.682 4.746 -0.0003 0.0001 0.0006
S2 -5.714 0.928 2.028 0.0002 0.0005 -0.0006
O3 -5.926 -1.811 2.709 -0.0001 -0.0006 0.0002
C4 -2.308 1.670 2.191 -0.0001 -0.0006 0.0000
O5 -1.351 1.530 4.633 0.0002 0.0004 0.0000
C6 -0.984 -0.246 0.454 -0.0013 0.0006 -0.0016
O7 -0.886 -2.585 1.765 -0.0002 0.0000 0.0000
C8 1.697 0.589 -0.154 -0.0372 0.0088 -0.0547
C9 3.000 -0.695 -2.410 -0.0013 0.0012 -0.0018
C10 3.170 -3.556 -2.085 -0.0001 -0.0003 0.0000
C11 5.673 0.389 -2.571 -0.0001 -0.0004 -0.0001
C12 1.608 -0.082 -4.866 0.0000 -0.0007 0.0004
H13 -6.404 4.688 4.366 0.0001 0.0000 0.0000
H14 -5.540 2.081 6.351 -0.0001 0.0000 -0.0001
H15 -8.662 2.274 5.038 0.0003 0.0000 -0.0002
H16 -2.133 3.602 1.493 0.0000 0.0002 -0.0001
H17 -0.869 -0.221 4.856 0.0000 -0.0004 0.0001
H18 -2.096 -0.431 -1.283 -0.0002 -0.0001 0.0003
H19 -2.633 -3.072 2.079 0.0006 0.0002 0.0000
H20 1.668 2.622 -0.521 -0.0007 0.0005 -0.0011
H21 2.742 0.327 1.411 0.0395 -0.0101 0.0585
H22 1.309 -4.430 -2.062 0.0002 0.0001 0.0001
H23 4.106 -4.044 -0.316 0.0000 -0.0001 -0.0001
H24 4.255 -4.368 -3.640 0.0000 0.0000 0.0001
H25 6.683 -0.415 -4.178 0.0000 0.0000 0.0002
H26 6.742 -0.045 -0.864 0.0003 0.0001 0.0003
H27 5.632 2.438 -2.800 0.0000 0.0002 -0.0001
H28 -0.288 -0.888 -4.899 0.0003 0.0001 0.0001
H29 2.634 -0.858 -6.474 0.0001 -0.0002 -0.0004
H30 1.448 1.956 -5.139 0.0000 0.0003 0.0000

# CCCC1CC1

atom x y z Fx Fy Fz
C1 0.863 4.891 -0.978 0.0538 -0.0179 0.0379
C2 1.312 2.057 -1.157 0.0013 -0.0002 0.0009
C3 -0.951 0.529 -0.249 0.0000 -0.0001 -0.0001
C4 -0.537 -2.279 -0.423 -0.0003 0.0003 -0.0005
C5 -1.962 -4.020 1.301 -0.0005 -0.0004 -0.0003
C6 0.827 -3.607 1.680 0.0010 -0.0005 0.0000
H7 2.493 5.962 -1.636 0.0012 -0.0004 0.0009
H8 0.481 5.451 0.967 0.0012 -0.0003 0.0009
H9 -0.630 5.405 -2.025 -0.0573 0.0194 -0.0404
H10 1.735 1.541 -3.111 0.0000 0.0000 -0.0002
H11 2.969 1.534 -0.045 0.0000 -0.0005 -0.0001
H12 -1.362 1.021 1.718 -0.0001 0.0000 0.0001
H13 -2.622 1.060 -1.345 0.0000 -0.0001 0.0001
H14 -0.174 -2.985 -2.310 0.0000 0.0000 0.0003
H15 -3.237 -3.163 2.645 -0.0001 0.0001 0.0002
H16 -2.570 -5.827 0.575 0.0001 0.0003 0.0001
H17 1.409 -2.472 3.276 -0.0002 0.0000 0.0000
H18 2.090 -5.139 1.211 -0.0002 0.0004 0.0001

# O=C(O)C[C@@H]1CC[C@H](C(F)F)CC1

atom x y z Fx Fy Fz
O1 3.766 5.144 -2.240 -0.0004 -0.0008 -0.0012
C2 2.972 5.411 -0.126 0.0038 0.0026 -0.0011
O3 3.991 7.072 1.517 0.0473 0.0304 -0.0294
C4 0.757 4.041 1.010 -0.0007 0.0003 0.0011
C5 -0.020 1.701 -0.463 0.0002 -0.0001 -0.0003
C6 -2.572 0.719 0.456 -0.0001 0.0004 -0.0001
C7 -3.389 -1.636 -0.996 0.0005 0.0001 0.0003
C8 -1.408 -3.741 -0.910 -0.0001 -0.0002 0.0003
C9 -1.284 -4.947 1.673 -0.0001 -0.0007 -0.0002
F10 -3.581 -5.927 2.302 0.0002 0.0001 0.0000
F11 0.374 -6.918 1.648 -0.0003 0.0004 0.0000
C12 1.179 -2.741 -1.729 0.0002 -0.0002 -0.0006
C13 1.972 -0.378 -0.277 0.0001 0.0000 -0.0001
H14 5.477 7.995 0.531 -0.0503 -0.0324 0.0309
H15 -0.795 5.405 1.087 0.0001 -0.0001 0.0000
H16 1.209 3.577 2.969 -0.0001 0.0000 -0.0001
H17 -0.203 2.231 -2.454 0.0000 0.0000 0.0000
H18 -4.006 2.189 0.243 0.0001 -0.0002 0.0002
H19 -2.454 0.313 2.482 0.0000 -0.0001 0.0000
H20 -3.674 -1.124 -2.974 -0.0002 0.0001 -0.0002
H21 -5.191 -2.333 -0.287 -0.0002 -0.0001 0.0000
H22 -1.982 -5.263 -2.182 0.0001 0.0001 0.0001
H23 -0.717 -3.689 3.199 0.0001 0.0002 0.0000
H24 2.599 -4.219 -1.537 -0.0001 0.0002 0.0000
H25 1.069 -2.273 -3.738 0.0000 0.0000 0.0002
H26 2.276 -0.833 1.719 0.0000 0.0000 0.0003
H27 3.770 0.307 -1.013 -0.0002 0.0000 0.0001

# C=CC/C(=N/O)C(N)=O

atom x y z Fx Fy Fz
C1 2.130 -3.296 3.878 -0.0043 -0.0027 -0.0004
C2 0.999 -2.990 1.651 -0.0616 -0.0344 -0.0133
C3 2.041 -1.343 -0.412 -0.0037 -0.0014 -0.0016
C4 0.372 0.898 -0.938 -0.0007 -0.0002 -0.0003
N5 1.347 3.054 -0.437 0.0003 0.0001 0.0003
O6 -0.230 5.127 -0.944 0.0000 -0.0004 -0.0002
C7 -2.195 0.272 -2.039 0.0001 -0.0013 -0.0003
N8 -4.017 2.050 -1.970 -0.0004 0.0010 0.0001
O9 -2.536 -1.848 -2.875 -0.0001 0.0009 -0.0005
H10 3.888 -2.347 4.315 0.0001 0.0003 -0.0008
H11 1.332 -4.510 5.312 0.0003 0.0003 0.0001
H12 -1.112 -4.144 1.161 0.0695 0.0381 0.0160
H13 2.195 -2.439 -2.150 0.0000 -0.0001 -0.0001
H14 3.901 -0.639 0.109 0.0002 -0.0002 0.0009
H15 0.822 6.521 -0.460 0.0001 0.0003 0.0001
H16 -5.680 1.599 -2.765 0.0003 0.0001 0.0001
H17 -3.604 3.844 -1.515 -0.0001 -0.0006 0.0000